Computed conformers (gas phase, atoms numbered as in the SMILES, hydrogens last, ±0.4 kJ/mol)

CCO[C@H]1CC[C@H](CC[C@H]2NCCCO2)C[C@H]1OC(F)(F)F:

conformer	shape	relative energy (kJ/mol)
1	C1-C2-O3-C4 -82°; C2-O3-C4-C5 141°; C6-C7-C8-C9 55°; C7-C8-C9-C10 56°; C8-C9-C10-N11 57°	0.00
2	C1-C2-O3-C4 -59°; C2-O3-C4-C5 170°; C6-C7-C8-C9 -54°; C7-C8-C9-C10 -174°; C8-C9-C10-N11 176°	0.07
3	C1-C2-O3-C4 -179°; C2-O3-C4-C5 84°; C6-C7-C8-C9 69°; C7-C8-C9-C10 82°; C8-C9-C10-N11 174°	7.31
4	C1-C2-O3-C4 173°; C2-O3-C4-C5 72°; C6-C7-C8-C9 65°; C7-C8-C9-C10 174°; C8-C9-C10-N11 -64°	7.44
5	C1-C2-O3-C4 -83°; C2-O3-C4-C5 156°; C6-C7-C8-C9 60°; C7-C8-C9-C10 172°; C8-C9-C10-N11 65°	9.39

CCO[C@H]1CC[C@H](CC[C@H]2NCCCO2)C[C@@H]1OC(F)(F)F:

conformer	shape	relative energy (kJ/mol)
1	C1-C2-O3-C4 179°; C2-O3-C4-C5 140°; C6-C7-C8-C9 173°; C7-C8-C9-C10 -173°; C8-C9-C10-N11 175°; O3 on C4 equatorial; C8 on C7 equatorial; O18 on C17 equatorial; C9 on C10 equatorial	0.00
2	C1-C2-O3-C4 177°; C2-O3-C4-C5 138°; C6-C7-C8-C9 57°; C7-C8-C9-C10 54°; C8-C9-C10-N11 56°; O3 on C4 equatorial; C8 on C7 equatorial; O18 on C17 equatorial; C9 on C10 equatorial	0.18
3	C1-C2-O3-C4 177°; C2-O3-C4-C5 139°; C6-C7-C8-C9 -60°; C7-C8-C9-C10 -176°; C8-C9-C10-N11 177°; O3 on C4 equatorial; C8 on C7 equatorial; O18 on C17 equatorial; C9 on C10 equatorial	3.55
4	C1-C2-O3-C4 82°; C2-O3-C4-C5 103°; C6-C7-C8-C9 180°; C7-C8-C9-C10 -58°; C8-C9-C10-N11 -50°; O3 on C4 equatorial; C8 on C7 equatorial; O18 on C17 equatorial; C9 on C10 equatorial	5.81
5	C1-C2-O3-C4 -80°; C2-O3-C4-C5 136°; C6-C7-C8-C9 67°; C7-C8-C9-C10 -177°; C8-C9-C10-N11 -60°; O3 on C4 equatorial; C8 on C7 equatorial; O18 on C17 equatorial; C9 on C10 equatorial	6.32

CCO[C@H]1CC[C@H](CC[C@@H]2NCCCO2)C[C@@H]1OC(F)(F)F:

conformer	shape	relative energy (kJ/mol)
1	C1-C2-O3-C4 176°; C2-O3-C4-C5 82°; C6-C7-C8-C9 178°; C7-C8-C9-C10 99°; C8-C9-C10-N11 -174°; O3 on C4 equatorial; C8 on C7 equatorial; O18 on C17 equatorial; C9 on C10 equatorial	0.00
2	C1-C2-O3-C4 179°; C2-O3-C4-C5 140°; C6-C7-C8-C9 65°; C7-C8-C9-C10 179°; C8-C9-C10-N11 -61°	12.19
3	C1-C2-O3-C4 -180°; C2-O3-C4-C5 157°; C6-C7-C8-C9 62°; C7-C8-C9-C10 -178°; C8-C9-C10-N11 64°	15.77
4	C1-C2-O3-C4 -169°; C2-O3-C4-C5 -52°; C6-C7-C8-C9 -64°; C7-C8-C9-C10 176°; C8-C9-C10-N11 -180°; O3 on C4 equatorial; C8 on C7 equatorial; O18 on C17 equatorial; C9 on C10 axial	21.73
5	C1-C2-O3-C4 -80°; C2-O3-C4-C5 135°; C6-C7-C8-C9 173°; C7-C8-C9-C10 -174°; C8-C9-C10-N11 -61°	22.60